## Calculated acidities of Oc1nccc(Br)n1 (gas phase, 298.15 K, from a machine-learned potential, ±0.5 kcal/mol)

ion formed: atom, deprotonation enthalpy (kcal/mol)
- [O-]c1nccc(Br)n1: O, 332.5